# Calculated isomers of C14H20N6O3 (isolated molecules, 298.15 K, from a machine-learned potential, ±0.3 kcal/mol)

| isomer | enthalpy above the lowest of these (kcal/mol) |
| --- | --- |
| Nc1nc(NC(=O)[C@@H]2CCCC[C@H]2NO)oc1Nc1ccc[nH]1 | 0.0 |
| Nc1nc(NC(=O)[C@@H]2CCCC[C@@H]2NO)oc1Nc1ccc[nH]1 | 6.3 |